Calculated reaction thermochemistry (gas phase, 298.15 K, ±3 kJ/mol):

reaction,reaction enthalpy (kJ/mol)
CCCC(=O)c1cccc(S)c1 + ClCl → CCCC(=O)c1cccc(S)c1Cl + Cl,-103.5
CCCC(=O)c1cccc(S)c1 + O[N+](=O)[O-] → CCCC(=O)c1cc(S)ccc1[N+](=O)[O-] + O,-104.7